Electron affinities of radicals, calculated (gas phase, 298.15 K, machine-learned potential, ±0.5 kcal/mol)

radical,anion,electron affinity (kcal/mol)
[NH]C(C(=O)OCc1ccccc1)C(F)(F)F,[NH-]C(C(=O)OCc1ccccc1)C(F)(F)F,48.6
N[C](C(=O)OCc1ccccc1)C(F)(F)F,N[C-](C(=O)OCc1ccccc1)C(F)(F)F,44.1
[NH]C(C(=O)OCc1ccccc1)C1CC1,[NH-]C(C(=O)OCc1ccccc1)C1CC1,34.3
N[C](C(=O)OCc1ccccc1)C1CC1,N[C-](C(=O)OCc1ccccc1)C1CC1,27.5
[NH]C(C(=O)OCc1ccccc1)c1ccccc1,[NH-]C(C(=O)OCc1ccccc1)c1ccccc1,33.2
N[C](C(=O)OCc1ccccc1)c1ccccc1,N[C-](C(=O)OCc1ccccc1)c1ccccc1,35.8
[NH]C(C=O)C(=O)OCC1CC1,[NH-]C(C=O)C(=O)OCC1CC1,42.2
N[C](C=O)C(=O)OCC1CC1,N[C-](C=O)C(=O)OCC1CC1,43.8
[NH]C(C=O)C(=O)OCCc1ccccc1,[NH-]C(C=O)C(=O)OCCc1ccccc1,43.0
N[C](C=O)C(=O)OCCc1ccccc1,N[C-](C=O)C(=O)OCCc1ccccc1,46.7
[NH]C(C=O)C(=O)OCF,[NH-]C(C=O)C(=O)OCF,45.6
N[C](C=O)C(=O)OCF,N[C-](C=O)C(=O)OCF,51.4
[NH]C(C=O)C(=O)OCO,[NH-]C(C=O)C(=O)OCO,43.2
N[C](C=O)C(=O)OCO,N[C-](C=O)C(=O)OCO,50.2
[NH]C(C=O)C(=O)OCS,[NH-]C(C=O)C(=O)OCS,46.2
N[C](C=O)C(=O)OCS,N[C-](C=O)C(=O)OCS,49.3
NC(C=O)C(=O)OC[S],NC(C=O)C(=O)OC[S-],64.5
[NH]C(C=O)C(=O)OC[N+](=O)[O-],[NH-]C(C=O)C(=O)OC[N+](=O)[O-],51.4
N[C](C=O)C(=O)OC[N+](=O)[O-],N[C-](C=O)C(=O)OC[N+](=O)[O-],56.1
[NH]C(CO)C(=O)OCBr,[NH-]C(CO)C(=O)OCBr,45.1
N[C](CO)C(=O)OCBr,N[C-](CO)C(=O)OCBr,43.4
NC(C[O])C(=O)OCBr,NC(C[O-])C(=O)OCBr,60.7
[NH]C(CO)C(=O)OCF,[NH-]C(CO)C(=O)OCF,44.9
N[C](CO)C(=O)OCF,N[C-](CO)C(=O)OCF,37.0
NC(C[O])C(=O)OCF,NC(C[O-])C(=O)OCF,57.8